# Tautomers (calculated, gas phase, 298.15 K, ±1.7 to 4 kJ/mol)

| tautomer A | tautomer B | ΔH (A to B) (kJ/mol) | ΔG (A to B) (kJ/mol) | B at equilibrium (%) |
| --- | --- | --- | --- | --- |
| FC(F)(F)OCc1cnc[nH]1 | FC(F)(F)OCc1c[nH]cn1 | -4 | -5 | 89 |
| FC(F)(F)Oc1ccc(C(F)(F)F)c(CN=c2nc[nH]s2)c1 | FC(F)(F)Oc1ccc(C(F)(F)F)c(CNc2ncns2)c1 | -78 | -75 | >99 |
| FC(F)(F)Oc1ccc(C(F)(F)F)c(CN=c2[nH]cns2)c1 | FC(F)(F)Oc1ccc(C(F)(F)F)c(CNc2ncns2)c1 | -39 | -36 | >99 |
| FC(F)(F)c1cnn[nH]1 | FC(F)(F)c1c[nH]nn1 | -9 | -9 | 98 |
| FC(F)(F)c1cn[nH]n1 | FC(F)(F)c1c[nH]nn1 | 12 | 12 | <1 |